## Computed geometry (isolated molecules, Å, at the energy minimum)

### O=C/C=N/OC(=O)CCO, C5H7NO4

17
O=C/C=N/OC(=O)CCO
O -1.3177 4.3014 -2.6124
C -0.7387 3.2518 -2.4645
C -0.8804 2.4485 -1.2302
N -0.2275 1.3522 -1.2040
O -0.4545 0.6978 0.0097
C 0.2035 -0.5100 0.0888
O 0.8781 -0.9653 -0.7852
C -0.0659 -1.1343 1.4281
C 0.5231 -2.5329 1.5056
O 1.9308 -2.5211 1.4104
H -0.0750 2.8242 -3.2293
H -1.5123 2.8001 -0.4212
H -1.1439 -1.1456 1.5960
H 0.3741 -0.4943 2.1942
H 0.2806 -2.9711 2.4708
H 0.0826 -3.1613 0.7275
H 2.1431 -2.2399 0.5156

Rotational constants (GHz): 6.357, 0.441, 0.422

### O=C/C=N\OC(=O)CCO, C5H7NO4

17
O=C/C=N\OC(=O)CCO
O -4.7243 0.5432 0.6218
C -3.5535 0.6209 0.3307
C -2.6402 -0.5144 0.6375
N -1.3853 -0.5911 0.4037
O -0.9221 0.5760 -0.2201
C 0.4333 0.5696 -0.4643
O 0.8721 1.5365 -1.0184
C 1.2377 -0.6149 -0.0137
C 2.6980 -0.4421 -0.3976
O 3.2949 0.6625 0.2470
H -3.1268 1.5037 -0.1558
H -3.0753 -1.3820 1.1156
H 1.1327 -0.7162 1.0665
H 0.8160 -1.5201 -0.4505
H 2.7882 -0.3591 -1.4832
H 3.2523 -1.3223 -0.0794
H 2.9024 1.4499 -0.1399

Rotational constants (GHz): 4.643, 0.515, 0.480

### O=CCC(=O)O/N=C\B(O)O, C4H6BNO5

17
O=CCC(=O)O/N=C\B(O)O
O -1.2059 -0.4115 -2.3563
C -0.8467 -1.5300 -2.0951
C -0.8994 -2.1331 -0.7118
C -1.3437 -1.1395 0.3251
O -2.4056 -1.1486 0.8712
O -0.4662 -0.1458 0.6670
N 0.7812 -0.2083 -0.0155
C 1.4804 0.8322 0.2351
B 1.1364 2.1043 1.1191
O 2.1286 3.0271 1.1748
O -0.0265 2.3005 1.7734
H -0.4666 -2.2057 -2.8789
H -1.6288 -2.9432 -0.7166
H 0.0806 -2.5454 -0.4782
H 2.4402 0.7888 -0.2695
H 1.8830 3.7868 1.7081
H -0.6411 1.5713 1.6478

Rotational constants (GHz): 2.063, 0.619, 0.538